Conformers of C=C[C@]1([N+](=O)[O-])O[C@H](C(C)=O)S[C@@H]1O, computed (isolated molecules, atoms numbered as in the SMILES, hydrogens last, machine-learned potential, ±0.004 eV)

conformer: shape | ΔE (eV)
1: C1-C2-C3-N4 125°; C2-C3-N4-O5 -117°; O7-C8-C9-C10 148°; S12-C13-O14-H23 -58°; hydrogen bond O14-H···O11 1.98 Å | 0.000
2: C1-C2-C3-N4 0°; C2-C3-N4-O5 -106°; O7-C8-C9-C10 145°; S12-C13-O14-H23 -53°; hydrogen bond O14-H···O11 1.93 Å | 0.057
3: C1-C2-C3-N4 -98°; C2-C3-N4-O5 -107°; O7-C8-C9-C10 148°; S12-C13-O14-H23 -58°; hydrogen bond O14-H···O11 1.95 Å | 0.081
4: C1-C2-C3-N4 120°; C2-C3-N4-O5 -115°; O7-C8-C9-C10 -24°; S12-C13-O14-H23 58° | 0.131
5: C1-C2-C3-N4 139°; C2-C3-N4-O5 -118°; O7-C8-C9-C10 -28°; S12-C13-O14-H23 -175° | 0.149